Torsional energies of C[C@@H](O)CC#N, calculated (isolated molecules, the rest relaxed at each angle, atoms numbered as in the SMILES, hydrogens last, ±0.1 kcal/mol):

C1-C2-C4-C5 angle (degrees): relative energy (kcal/mol)
- -165: 2.1
- -150: 3.8
- -135: 5.6
- -120: 6.3
- -105: 5.5
- -90: 3.6
- -75: 1.8
- -60: 0.8
- -45: 0.9
- -30: 2.0
- -15: 3.3
- 0: 4.0
- 15: 3.4
- 30: 2.0
- 45: 0.7
- 60: 0.0
- 75: 0.3
- 90: 1.5
- 105: 2.8
- 120: 3.6
- 135: 3.2
- 150: 2.1
- 165: 1.2
- 180: 1.1